**Calculated electron affinities of radicals (isolated molecules, 298.15 K, from a machine-learned potential, ±0.5 kcal/mol)**

| radical | anion | electron affinity (kcal/mol) |
| --- | --- | --- |
| Cc1ccc2ccc([O])nc2c1 | Cc1ccc2ccc([O-])nc2c1 | 67.1 |
| [CH2]C(=O)Oc1cocc1-c1ccccc1 | [CH2-]C(=O)Oc1cocc1-c1ccccc1 | 52.1 |
| [CH2]C(=O)C(O)C=CCC#N | [CH2-]C(=O)C(O)C=CCC#N | 60.5 |
| CC(=O)[C](O)C=CCC#N | CC(=O)[C-](O)C=CCC#N | 42.4 |
| CC(=O)C([O])C=CCC#N | CC(=O)C([O-])C=CCC#N | 69.8 |
| CC(=O)C(O)C=C[CH]C#N | CC(=O)C(O)C=C[CH-]C#N | 49.9 |
| [CH2]C(=O)NC1CCC=C1C(C)=O | [CH2-]C(=O)NC1CCC=C1C(C)=O | 39.4 |
| CC(=O)[N]C1CCC=C1C(C)=O | CC(=O)[N-]C1CCC=C1C(C)=O | 67.6 |
| [CH2]C(=O)C1=CCCC1NC(C)=O | [CH2-]C(=O)C1=CCCC1NC(C)=O | 58.1 |